**Calculated bonds broken and formed (isolated molecules, 298.15 K, bond dissociation enthalpies in kJ/mol, ±2 kJ/mol)**

NNc1ncn[nH]1 + C (methane) -> CNN + c1nc[nH]n1; broken N-C in NNc1ncn[nH]1 390.5, C-H in C (methane) 438.0; formed N-C in CNN 275.2, C-H in c1nc[nH]n1 495.6; ΔH 828.5 - 770.8 = 57.7 kJ/mol

CS(=O)CC(=O)C=[N+]=[N-] + N (ammonia) -> [N-]=[N+]=CN + CS(=O)CC=O; broken C-C in CS(=O)CC(=O)C=[N+]=[N-] 383.3, N-H in N (ammonia) 448.6; formed C-N in [N-]=[N+]=CN 337.4, C-H in CS(=O)CC=O 373.5; ΔH 831.9 - 710.9 = 121.0 kJ/mol

CC(=O)c1ccccc1F + F (hydrogen fluoride) -> Fc1ccccc1F + CC=O (acetaldehyde); broken C-C in CC(=O)c1ccccc1F 411.4, F-H in F (hydrogen fluoride) 570.3; formed C-F in Fc1ccccc1F 521.6, C-H in CC=O (acetaldehyde) 372.9; ΔH 981.7 - 894.5 = 87.2 kJ/mol

CC(C)(C)CSCc1ccc([N+](=O)[O-])cc1 + Cl (hydrogen chloride) -> CC(C)(C)CCl + O=[N+]([O-])c1ccc(CS)cc1; broken C-S in CC(C)(C)CSCc1ccc([N+](=O)[O-])cc1 318.6, Cl-H in Cl (hydrogen chloride) 431.1; formed C-Cl in CC(C)(C)CCl 360.1, S-H in O=[N+]([O-])c1ccc(CS)cc1 366.9; ΔH 749.7 - 727.0 = 22.7 kJ/mol